Computed geometry (isolated molecules, Å, at the energy minimum)

25
C11H10N2O2
H 2.84 2.27 -0.25
H 0.90 -1.92 -1.50
C 0.09 -2.12 -0.80
C -0.92 1.42 -0.44
H -3.58 -4.12 0.78
H 2.06 -0.08 0.11
H -1.53 -1.10 0.24
C -0.50 2.72 -0.64
C 0.85 3.00 -0.57
C -1.49 -3.39 1.27
C -0.00 0.40 -0.18
C -2.60 -3.77 1.00
H 0.55 -3.75 1.61
N 0.43 -1.95 0.60
O 2.51 4.59 -0.71
C 1.79 2.01 -0.31
H -0.59 -2.92 -1.07
H -1.98 1.18 -0.49
C -0.13 -2.90 1.56
N 1.31 4.37 -0.77
H -1.20 3.52 -0.84
C 1.36 0.71 -0.11
C -0.48 -0.99 -0.01
H -0.13 -2.42 2.54
O 0.46 5.23 -1.00
SMILES: C#CC[N@@]1C[C@@H]1c1ccc([N+](=O)[O-])cc1

25
C11H10N2O2
O 2.85 -1.34 -3.49
C -0.79 3.41 0.80
C 0.13 -0.66 0.55
H -3.23 1.36 0.50
C -2.16 1.14 0.57
H -0.78 -2.26 -0.57
O 3.87 0.29 -2.50
H -2.55 -1.41 0.49
H -0.25 4.32 0.89
C 2.13 0.29 -0.43
C -0.85 -0.68 1.67
C -2.25 -1.13 1.50
C -1.41 2.38 0.70
H 2.95 0.99 -0.41
H -0.39 -0.82 2.65
N -1.97 0.28 1.74
H 0.90 -2.17 -2.41
C 1.19 0.24 0.59
N 2.98 -0.54 -2.58
C 1.99 -0.59 -1.49
C 0.03 -1.54 -0.54
H 1.27 0.93 1.43
H -2.75 -1.65 2.30
C 0.96 -1.50 -1.57
H -1.88 0.64 -0.37
SMILES: C#CC[N@@]1C[C@H]1c1ccc([N+](=O)[O-])cc1

23
C11H11N
C 1.75 0.68 -0.30
H -2.20 1.30 1.07
H -2.06 0.07 -2.39
H 3.02 -2.50 1.48
C -2.34 0.68 -1.52
N -1.11 1.00 -0.80
C 3.11 0.44 -0.20
H 0.60 -2.08 1.30
C -3.37 -0.03 -0.76
C 0.83 -0.22 0.24
C -0.63 0.04 0.18
H -4.95 -1.13 0.45
H 4.64 -0.89 0.52
H 3.81 1.14 -0.63
C -1.22 1.33 0.61
H -1.26 -0.83 0.35
H 1.38 1.55 -0.82
C -4.21 -0.61 -0.11
H -0.56 2.12 0.95
C 3.58 -0.71 0.44
C 1.30 -1.37 0.88
H -2.75 1.61 -1.90
C 2.67 -1.61 0.98
SMILES: C#CC[N@@]1C[C@@H]1c1ccccc1

13
C5H5NO2
N 0.62 -0.25 -0.18
H -0.80 1.13 0.78
O -2.82 0.66 -0.90
H -0.60 -1.95 0.35
C 2.63 0.99 0.80
H -0.31 -0.58 -1.95
H 3.49 1.50 1.17
C -0.24 -1.01 0.74
O -1.25 -0.40 -2.10
C 1.67 0.41 0.36
H 0.03 -0.98 1.79
C -1.71 0.21 -0.99
C -0.73 0.26 0.14
SMILES: C#CN1C[C@@H]1C(=O)O

14
C5H7NO
C -1.10 -0.97 1.13
H -1.90 1.42 0.61
C -1.26 -1.52 2.19
H 1.49 -1.13 -1.22
O 0.81 0.82 -1.25
N -0.90 -0.41 -0.09
H 0.55 0.93 0.81
C 1.88 -0.12 -1.23
H 2.52 0.04 -0.36
C 0.05 0.72 -0.13
H -1.79 1.20 -1.22
H -1.42 -2.01 3.12
H 2.46 0.05 -2.14
C -1.39 0.99 -0.24
SMILES: C#CN1C[C@@H]1OC

16
C6H7NO2
C -2.01 2.06 2.13
H 3.50 -0.07 -1.46
H -1.02 0.76 -0.84
C 1.47 0.05 -0.86
H -1.59 -2.00 0.51
C -1.80 -0.95 0.36
H 2.95 -1.41 -0.43
O 1.42 1.23 -0.69
N -0.93 -0.06 1.17
C -0.76 -0.12 -0.27
C -1.51 1.07 1.66
H 2.46 -1.36 -2.12
O 0.39 -0.77 -0.70
H -2.83 -0.65 0.23
H -2.42 2.94 2.56
C 2.68 -0.74 -1.25
SMILES: C#CN1C[C@@H]1OC(C)=O